# Interaction energies, calculated (isolated molecules, molecules kept rigid in the shapes that they have in contact, zero with the same shapes far apart, ±0.1 kcal/mol)

## C#CC(=C)C and CCl (chloromethane), C···Cl

distance (Å),energy (kcal/mol)
3.32,-1.5
3.52,-2.7
3.72,-2.9
3.92,-2.8
4.12,-2.5
4.42,-1.9
4.72,-1.5
5.22,-0.9
5.72,-0.6
6.72,-0.2
7.72,-0.1
9.72,0.0

## C=C/C=C/CS and c1ccccc1 (benzene), S···C

distance (Å),energy (kcal/mol)
3.45,-2.8
3.65,-4.4
3.85,-4.7
4.05,-4.5
4.25,-4.1
4.55,-3.3
4.85,-2.6
5.35,-1.7
5.85,-1.1
6.85,-0.5
7.85,-0.3
9.85,-0.1

## c1ccncc1 (pyridine) and CC=O (acetaldehyde), N···C

distance (Å),energy (kcal/mol)
2.54,-2.3
2.74,-4.3
2.94,-4.8
3.14,-4.5
3.34,-4.0
3.64,-3.1
3.94,-2.4
4.44,-1.5
4.94,-1.0
5.94,-0.4
6.94,-0.2
8.94,-0.1

## Cl (hydrogen chloride) and CCCC (butane), Cl···C

distance (Å),energy (kcal/mol)
3.40,-0.4
3.60,-1.4
3.80,-1.6
4.00,-1.5
4.20,-1.2
4.50,-0.9
4.80,-0.6
5.30,-0.3
5.80,-0.2
6.80,-0.1
7.80,0.0
9.80,0.0

## N#CNC(=O)O and Nc1ccccc1 (aniline), H···N

distance (Å),energy (kcal/mol)
1.32,-5.0
1.52,-13.1
1.72,-14.8
1.92,-13.9
2.12,-12.0
2.42,-9.1
2.72,-6.7
3.22,-4.0
3.72,-2.5
4.72,-1.1
5.72,-0.6
7.72,-0.2

## CSCC#N and c1cnc[nH]1, N···H

distance (Å),energy (kcal/mol)
1.66,-3.0
1.86,-6.0
2.06,-6.7
2.26,-6.3
2.46,-5.6
2.76,-4.5
3.06,-3.5
3.56,-2.4
4.06,-1.7
5.06,-0.9
6.06,-0.6
8.06,-0.3